**Reaction enthalpies from bond strengths, computed (gas phase, 298.15 K, bond dissociation enthalpies in kJ/mol, machine-learned potential, ±2 kJ/mol)**

CC(=O)ON1CCOC(N)C1 + chlorine (ClCl) -> CC(=O)ON1CCOC(Cl)C1 + NCl; broken C-N in CC(=O)ON1CCOC(N)C1 380.8, Cl-Cl in chlorine (ClCl) 242.0; formed C-Cl in CC(=O)ON1CCOC(Cl)C1 348.7, N-Cl in NCl 256.4; ΔH 622.8 - 605.1 = 17.7 kJ/mol